Bonds broken and formed, calculated (isolated molecules, 298.15 K, bond dissociation enthalpies in kcal/mol, from a machine-learned potential, ±0.6 kcal/mol):

O=S(=O)(NCBr)c1cccc(O)c1 + chloromethane (CCl) → methanol (CO) + O=S(=O)(NCBr)c1cccc(Cl)c1
Broken: O-C in O=S(=O)(NCBr)c1cccc(O)c1 112.2, C-Cl in chloromethane (CCl) 83.6
Formed: O-C in methanol (CO) 91.8, C-Cl in O=S(=O)(NCBr)c1cccc(Cl)c1 96.5
ΔH = 195.8 - 188.3 = 7.5 kcal/mol

O=S(=O)(NCBr)c1ccccc1 + methane (C) → Cc1cccc(S(=O)(=O)NCBr)c1 + hydrogen ([H][H])
Broken: C-H in O=S(=O)(NCBr)c1ccccc1 113.3, C-H in methane (C) 104.7
Formed: C-C in Cc1cccc(S(=O)(=O)NCBr)c1 104.4, H-H in hydrogen ([H][H]) 104.1
ΔH = 218.0 - 208.5 = 9.5 kcal/mol